Conformers, computed (gas phase, atoms numbered as in the SMILES, hydrogens last, ±0.004 eV)

**CC(=O)CC(=O)/N=C/OC(F)(F)F**

conformer  shape                                                                                        relative energy (eV)
1          C1-C2-C4-C5 175°; C2-C4-C5-O6 106°; C4-C5-N7-C8 119°; N7-C8-O9-C10 -1°; C8-O9-C10-F11 -179°  0.000
2          C1-C2-C4-C5 174°; C2-C4-C5-O6 107°; C4-C5-N7-C8 115°; N7-C8-O9-C10 177°; C8-O9-C10-F11 60°   0.025
3          C1-C2-C4-C5 -75°; C2-C4-C5-O6 9°; C4-C5-N7-C8 139°; N7-C8-O9-C10 -2°; C8-O9-C10-F11 63°      0.069

**CC(=O)CC(=O)/N=C\OC(F)(F)F**

conformer  shape                                                                                         relative energy (eV)
1          C1-C2-C4-C5 -79°; C2-C4-C5-O6 103°; C4-C5-N7-C8 95°; N7-C8-O9-C10 -173°; C8-O9-C10-F11 -62°   0.000
2          C1-C2-C4-C5 -178°; C2-C4-C5-O6 123°; C4-C5-N7-C8 117°; N7-C8-O9-C10 -173°; C8-O9-C10-F11 59°  0.036
3          C1-C2-C4-C5 67°; C2-C4-C5-O6 0°; C4-C5-N7-C8 -95°; N7-C8-O9-C10 177°; C8-O9-C10-F11 179°      0.046

**CC(=O)CC(=O)/N=C/S**

conformer  shape                                                                    relative energy (eV)
1          C1-C2-C4-C5 174°; C2-C4-C5-O6 106°; C4-C5-N7-C8 128°; N7-C8-S9-H16 -2°   0.000
2          C1-C2-C4-C5 172°; C2-C4-C5-O6 107°; C4-C5-N7-C8 127°; N7-C8-S9-H16 178°  0.022
3          C1-C2-C4-C5 -71°; C2-C4-C5-O6 5°; C4-C5-N7-C8 147°; N7-C8-S9-H16 -2°     0.023
4          C1-C2-C4-C5 114°; C2-C4-C5-O6 136°; C4-C5-N7-C8 146°; N7-C8-S9-H16 -2°   0.044

**CC(=O)CC(=O)/N=C/[SiH3]**

conformer  shape                                                 relative energy (eV)
1          C1-C2-C4-C5 175°; C2-C4-C5-O6 107°; C4-C5-N7-C8 117°  0.000
2          C1-C2-C4-C5 74°; C2-C4-C5-O6 -13°; C4-C5-N7-C8 -132°  0.034

**CC(=O)CC(=O)/N=C/[Si](C)(C)C**

conformer  shape                                                                      relative energy (eV)
1          C1-C2-C4-C5 178°; C2-C4-C5-O6 105°; C4-C5-N7-C8 115°; N7-C8-Si9-C10 103°   0.000
2          C1-C2-C4-C5 175°; C2-C4-C5-O6 106°; C4-C5-N7-C8 115°; N7-C8-Si9-C10 -17°   0.000
3          C1-C2-C4-C5 -85°; C2-C4-C5-O6 85°; C4-C5-N7-C8 106°; N7-C8-Si9-C10 121°    0.015
4          C1-C2-C4-C5 -75°; C2-C4-C5-O6 11°; C4-C5-N7-C8 127°; N7-C8-Si9-C10 111°    0.018
5          C1-C2-C4-C5 112°; C2-C4-C5-O6 142°; C4-C5-N7-C8 123°; N7-C8-Si9-C10 -162°  0.041

**CC(=O)C/C=N\C(=O)CC(=O)O**

conformer  shape                                                                                         relative energy (eV)
1          C1-C2-C4-C5 -160°; C2-C4-C5-N6 120°; C5-N6-C7-O8 70°; N6-C7-C9-C10 73°; C7-C9-C10-O11 13°     0.000
2          C1-C2-C4-C5 -163°; C2-C4-C5-N6 118°; C5-N6-C7-O8 70°; N6-C7-C9-C10 73°; C7-C9-C10-O11 17°     0.001
3          C1-C2-C4-C5 -174°; C2-C4-C5-N6 111°; C5-N6-C7-O8 82°; N6-C7-C9-C10 61°; C7-C9-C10-O11 69°     0.005
4          C1-C2-C4-C5 -106°; C2-C4-C5-N6 114°; C5-N6-C7-O8 -65°; N6-C7-C9-C10 -69°; C7-C9-C10-O11 -12°  0.028